Reaction thermochemistry, calculated (isolated molecules, 298.15 K, ±3 kJ/mol)

| reaction | reaction enthalpy (kJ/mol) |
| --- | --- |
| N#CC(O)(C#N)Cc1ccc(F)cc1 + chlorine, ClCl → N#CC(O)(C#N)C(Cl)c1ccc(F)cc1 + hydrogen chloride, Cl | -108.0 |
| N#CC(O)(CB(O)O)B(O)O + water, O → NC(=O)C(O)(CB(O)O)B(O)O | -108.9 |
| N#CC(O)(CB(O)O)OC(F)(F)F + water, O → NC(=O)C(O)(CB(O)O)OC(F)(F)F | -107.4 |
| N#CC(O)(CB(O)O)c1ccc(N)cc1 + chlorine, ClCl → N#CC(O)(c1ccc(N)cc1)C(Cl)B(O)O + hydrogen chloride, Cl | -106.7 |
| N#CC(O)(CBr)c1ccc(Cl)cc1 + chlorine, ClCl → N#CC(O)(CBr)c1ccc(Cl)c(Cl)c1 + hydrogen chloride, Cl | -111.8 |
| N#CC(O)(CC(F)F)c1ccc(C(F)(F)F)cc1 + methane, C → Cc1ccc(C(O)(C#N)CC(F)F)cc1 + fluoroform, FC(F)F | 17.8 |
| N#CC(O)(CC(N)=O)c1ccc(C(F)(F)F)cc1 + chlorine, ClCl → N#CC(O)(c1ccc(C(F)(F)F)cc1)C(Cl)C(N)=O + hydrogen chloride, Cl | -108.6 |
| N#CC(O)(CC1CCC1)C(F)(F)F + water, O → NC(=O)C(O)(CC1CCC1)C(F)(F)F | -99.8 |